# Reaction enthalpies from bond strengths (computed, gas phase, 298.15 K, bond dissociation enthalpies in kJ/mol, ±2 kJ/mol)

NCCC(N)CCO + ClCl -> OCCCl + NCCC(N)Cl
Broken: C-C in NCCC(N)CCO 348.8, Cl-Cl in ClCl 242.0
Formed: C-Cl in OCCCl 360.0, C-Cl in NCCC(N)Cl 351.1
ΔH = 590.8 - 711.1 = -120.3 kJ/mol

CCc1ncc(F)cn1 + O -> CCc1ncc(O)cn1 + F
Broken: C-F in CCc1ncc(F)cn1 522.7, O-H in O 496.4
Formed: C-O in CCc1ncc(O)cn1 464.4, F-H in F 570.3
ΔH = 1019.1 - 1034.7 = -15.6 kJ/mol